**Electron affinities of radicals (computed, gas phase, 298.15 K, ±3 kJ/mol)**

| radical | anion | electron affinity (kJ/mol) |
| --- | --- | --- |
| NC(=O)c1cccc(S(=O)(=O)N[CH]C(=O)O)c1 | NC(=O)c1cccc(S(=O)(=O)N[CH-]C(=O)O)c1 | 276.7 |
| NC(=O)c1cccc(S(=O)(=O)[N]CC2CC2)c1 | NC(=O)c1cccc(S(=O)(=O)[N-]CC2CC2)c1 | 330.3 |
| [NH]C(=O)c1cccc(S(=O)(=O)NCC2CC2)c1 | [NH-]C(=O)c1cccc(S(=O)(=O)NCC2CC2)c1 | 344.9 |
| [NH]C(=O)c1cccc(S(=O)(=O)NCC(F)(F)F)c1 | [NH-]C(=O)c1cccc(S(=O)(=O)NCC(F)(F)F)c1 | 349.5 |
| NC(=O)c1cccc(S(=O)(=O)[N]CC(F)(F)F)c1 | NC(=O)c1cccc(S(=O)(=O)[N-]CC(F)(F)F)c1 | 365.8 |
| NC(=O)c1cccc(S(=O)(=O)[N]CC(=O)O)c1 | NC(=O)c1cccc(S(=O)(=O)[N-]CC(=O)O)c1 | 391.0 |
| NC(=O)c1cccc(S(=O)(=O)NCC([O])=O)c1 | NC(=O)c1cccc(S(=O)(=O)NCC(=O)[O-])c1 | 472.1 |